# Calculated conformers (isolated molecules, atoms numbered as in the SMILES, hydrogens last, ±0.1 kcal/mol)

## NCCNC(=O)c1cc(COc2cc(F)ncn2)n[nH]1

conformer: shape, energy above the lowest (kcal/mol)
- 1: H21-N1-C2-C3 55°; N1-C2-C3-N4 53°; C2-C3-N4-C5 -92°; C3-N4-C5-O6 -11°; N4-C5-C7-C8 -2°, 0.00
- 2: H21-N1-C2-C3 -61°; N1-C2-C3-N4 61°; C2-C3-N4-C5 81°; C3-N4-C5-O6 1°; N4-C5-C7-C8 -1°, 0.14
- 3: H21-N1-C2-C3 81°; N1-C2-C3-N4 -57°; C2-C3-N4-C5 -88°; C3-N4-C5-O6 -2°; N4-C5-C7-C8 -2°, 0.19
- 4: H21-N1-C2-C3 -64°; N1-C2-C3-N4 59°; C2-C3-N4-C5 -98°; C3-N4-C5-O6 -1°; N4-C5-C7-C8 1°, 0.94
- 5: H21-N1-C2-C3 -57°; N1-C2-C3-N4 -177°; C2-C3-N4-C5 83°; C3-N4-C5-O6 3°; N4-C5-C7-C8 0°, 1.24

## NCCN[C@H]1[C@H](O)[C@H]2CCSC[C@H]2C[C@@H]1S

- 1: H17-N1-C2-C3 -58°; N1-C2-C3-N4 178°; C2-C3-N4-C5 176°; C3-N4-C5-C6 -78°; C5-C6-O7-H26 35°; hydrogen bond O7-H···N4 2.14 Å, 0.00
- 2: H17-N1-C2-C3 -50°; N1-C2-C3-N4 -62°; C2-C3-N4-C5 -180°; C3-N4-C5-C6 128°; C5-C6-O7-H26 51°; hydrogen bond O7-H···N4 2.23 Å, 0.49
- 3: H17-N1-C2-C3 -60°; N1-C2-C3-N4 179°; C2-C3-N4-C5 177°; C3-N4-C5-C6 136°; C5-C6-O7-H26 47°; hydrogen bond O7-H···N4 2.20 Å, 1.00
- 4: H17-N1-C2-C3 -76°; N1-C2-C3-N4 -62°; C2-C3-N4-C5 172°; C3-N4-C5-C6 166°; C5-C6-O7-H26 43°; hydrogen bond O7-H···N4 2.25 Å, 1.25
- 5: H17-N1-C2-C3 -60°; N1-C2-C3-N4 179°; C2-C3-N4-C5 176°; C3-N4-C5-C6 -64°; C5-C6-O7-H26 -74°, 2.91

## NCCN[C@H]1[C@H](O)[C@@H]2CCSC[C@H]2C[C@H]1S

- 1: H17-N1-C2-C3 73°; N1-C2-C3-N4 87°; C2-C3-N4-C5 -62°; C3-N4-C5-C6 170°; C5-C6-O7-H26 45°; hydrogen bond O7-H···N4 2.29 Å, 0.00
- 2: H17-N1-C2-C3 -69°; N1-C2-C3-N4 -175°; C2-C3-N4-C5 85°; C3-N4-C5-C6 89°; C5-C6-O7-H26 65°, 0.58
- 3: H17-N1-C2-C3 51°; N1-C2-C3-N4 -61°; C2-C3-N4-C5 -77°; C3-N4-C5-C6 103°; C5-C6-O7-H26 -73°, 1.09
- 4: H17-N1-C2-C3 149°; N1-C2-C3-N4 78°; C2-C3-N4-C5 -71°; C3-N4-C5-C6 180°; C5-C6-O7-H26 47°, 1.20
- 5: H17-N1-C2-C3 65°; N1-C2-C3-N4 61°; C2-C3-N4-C5 -85°; C3-N4-C5-C6 120°; C5-C6-O7-H26 167°, 1.85

## NCCN[C@H]1[C@H](O)[C@@H]2CCSC[C@H]2C[C@@H]1S

- 1: H17-N1-C2-C3 -61°; N1-C2-C3-N4 -62°; C2-C3-N4-C5 171°; C3-N4-C5-C6 -76°; C5-C6-O7-H26 26°; hydrogen bond O7-H···N4 2.04 Å, 0.00
- 2: H17-N1-C2-C3 53°; N1-C2-C3-N4 64°; C2-C3-N4-C5 -177°; C3-N4-C5-C6 -73°; C5-C6-O7-H26 44°, 0.45
- 3: H17-N1-C2-C3 58°; N1-C2-C3-N4 -64°; C2-C3-N4-C5 171°; C3-N4-C5-C6 154°; C5-C6-O7-H26 -43°, 1.29
- 4: H17-N1-C2-C3 75°; N1-C2-C3-N4 61°; C2-C3-N4-C5 -163°; C3-N4-C5-C6 164°; C5-C6-O7-H26 55°, 1.41
- 5: H17-N1-C2-C3 67°; N1-C2-C3-N4 71°; C2-C3-N4-C5 -179°; C3-N4-C5-C6 80°; C5-C6-O7-H26 -179°, 1.80

## NCCN[C@H]1[C@@H](O)[C@@H]2CCSC[C@H]2C[C@@H]1S

- 1: H17-N1-C2-C3 -68°; N1-C2-C3-N4 -62°; C2-C3-N4-C5 177°; C3-N4-C5-C6 156°; C5-C6-O7-H26 -72°; N4 on C5 axial; O7 on C6 equatorial; C9 on C8 equatorial; C12 on C13 equatorial; S16 on C15 axial; C6 on C8 equatorial; C14 on C13 equatorial; hydrogen bond N4-H···O7 2.24 Å, 0.00
- 2: H17-N1-C2-C3 173°; N1-C2-C3-N4 179°; C2-C3-N4-C5 -77°; C3-N4-C5-C6 151°; C5-C6-O7-H26 -69°; N4 on C5 axial; O7 on C6 equatorial; C9 on C8 equatorial; C12 on C13 equatorial; S16 on C15 axial; C6 on C8 equatorial; C14 on C13 equatorial; hydrogen bond N4-H···O7 2.27 Å, 2.09
- 3: H17-N1-C2-C3 150°; N1-C2-C3-N4 56°; C2-C3-N4-C5 177°; C3-N4-C5-C6 -90°; C5-C6-O7-H26 28°; N4 on C5 axial; O7 on C6 equatorial; C9 on C8 equatorial; C12 on C13 equatorial; S16 on C15 axial; C6 on C8 equatorial; C14 on C13 equatorial; hydrogen bond O7-H···N4 2.01 Å, 2.85
- 4: H17-N1-C2-C3 68°; N1-C2-C3-N4 -177°; C2-C3-N4-C5 -51°; C3-N4-C5-C6 179°; C5-C6-O7-H26 95°; N4 on C5 axial; O7 on C6 equatorial; C9 on C8 equatorial; C12 on C13 equatorial; S16 on C15 axial; C6 on C8 equatorial; C14 on C13 equatorial, 3.42
- 5: H17-N1-C2-C3 -58°; N1-C2-C3-N4 179°; C2-C3-N4-C5 179°; C3-N4-C5-C6 -91°; C5-C6-O7-H26 29°; N4 on C5 axial; O7 on C6 equatorial; C9 on C8 equatorial; C12 on C13 equatorial; S16 on C15 axial; C6 on C8 equatorial; C14 on C13 equatorial; hydrogen bond O7-H···N4 2.03 Å, 4.06

## NCCN[C@H]1CSCC[C@]1(N)C(F)(F)F

- 1: H16-N1-C2-C3 166°; N1-C2-C3-N4 -59°; C2-C3-N4-C5 164°; C3-N4-C5-C6 64°; C9-C10-N11-H30 172°; N4 on C5 equatorial; N11 on C10 axial; C12 on C10 equatorial; hydrogen bond N4-H···N1 2.29 Å, 0.00
- 2: H16-N1-C2-C3 -82°; N1-C2-C3-N4 58°; C2-C3-N4-C5 173°; C3-N4-C5-C6 81°; C9-C10-N11-H30 76°; N4 on C5 axial; N11 on C10 equatorial; C12 on C10 axial; hydrogen bond N11-H···N4 2.19 Å, 1.98
- 3: H16-N1-C2-C3 -173°; N1-C2-C3-N4 179°; C2-C3-N4-C5 178°; C3-N4-C5-C6 122°; C9-C10-N11-H30 179°; N4 on C5 equatorial; N11 on C10 axial; C12 on C10 equatorial, 2.27
- 4: H16-N1-C2-C3 -172°; N1-C2-C3-N4 -177°; C2-C3-N4-C5 86°; C3-N4-C5-C6 87°; C9-C10-N11-H30 73°; N4 on C5 axial; N11 on C10 equatorial; C12 on C10 axial; hydrogen bond N11-H···N4 2.21 Å, 2.46
- 5: H16-N1-C2-C3 -66°; N1-C2-C3-N4 -59°; C2-C3-N4-C5 -62°; C3-N4-C5-C6 104°; C9-C10-N11-H30 -175°; N4 on C5 axial; N11 on C10 equatorial; C12 on C10 axial, 2.82